**House of single atoms of S and Zn, Zn8S8, computed**

Start (Å):
S -4.14 -0.05 0.02
Zn -2.29 0.01 -0.08
S -0.31 -0.02 0.07
Zn 1.68 0.10 0.06
S 3.53 0.02 -0.05
Zn 4.23 1.34 0.03
S 4.02 3.33 0.08
Zn 4.14 5.28 0.07
S 2.85 6.60 -0.04
Zn 1.53 7.95 -0.12
S 0.19 9.30 0.04
Zn -1.20 8.28 0.05
S -2.46 7.02 -0.03
Zn -3.96 5.76 -0.07
S -4.05 3.95 0.00
Zn -4.20 1.97 0.04

Relaxed: Zn8S8
Energy released: 502 kcal/mol, ±2%